# Electron affinities of radicals (calculated, gas phase, 298.15 K, machine-learned potential, ±0.6 kcal/mol)

radical: anion, electron affinity (kcal/mol)
- CN(C)COC(=O)C=CC([O])=O: CN(C)COC(=O)C=CC(=O)[O-], 87.5
- COC(=O)C=CB([O])O: COC(=O)C=CB([O-])O, 79.4
- COC(=O)[CH]OC(=O)C=CC(=O)OC: COC(=O)C=CC(=O)O[CH-]C(=O)OC, 49.1
- COC(=O)C=CC(=O)O[CH]S(C)(=O)=O: COC(=O)C=CC(=O)O[CH-]S(C)(=O)=O, 55.3
- [CH2]S(=O)(=O)COC(=O)C=CC(=O)OC: [CH2-]S(=O)(=O)COC(=O)C=CC(=O)OC, 60.5